## Conformers (computed, isolated molecules, atoms numbered as in the SMILES, hydrogens last, from a machine-learned potential, ±0.1 kcal/mol)

### O=C(O)C[C@H]1CC[C@@H]1Oc1ccccc1

{"conformer": "1", "shape": "O1-C2-O3-H16 1°; O1-C2-C4-C5 8°; C2-C4-C5-C6 72°; C7-C8-O9-C10 77°; C8-O9-C10-C11 -2°", "relative_energy_kcal_per_mol": 0.00}
{"conformer": "2", "shape": "O1-C2-O3-H16 -1°; O1-C2-C4-C5 -9°; C2-C4-C5-C6 -51°; C7-C8-O9-C10 78°; C8-O9-C10-C11 178°", "relative_energy_kcal_per_mol": 0.20}
{"conformer": "3", "shape": "O1-C2-O3-H16 -1°; O1-C2-C4-C5 -18°; C2-C4-C5-C6 -55°; C7-C8-O9-C10 176°; C8-O9-C10-C11 -8°", "relative_energy_kcal_per_mol": 0.37}
{"conformer": "4", "shape": "O1-C2-O3-H16 0°; O1-C2-C4-C5 -116°; C2-C4-C5-C6 65°; C7-C8-O9-C10 81°; C8-O9-C10-C11 174°", "relative_energy_kcal_per_mol": 0.72}
{"conformer": "5", "shape": "O1-C2-O3-H16 0°; O1-C2-C4-C5 6°; C2-C4-C5-C6 69°; C7-C8-O9-C10 -171°; C8-O9-C10-C11 -60°", "relative_energy_kcal_per_mol": 1.83}

### NNc1cccc(CS[C@H]2CC[C@H]3SCNC[C@H]32)c1

{"conformer": "1", "shape": "H20-N1-N2-C3 34°; N1-N2-C3-C4 -158°; C6-C7-C8-S9 -119°; C7-C8-S9-C10 55°; C8-S9-C10-C11 65°; C12 on C13 axial; C10 on C18 equatorial", "relative_energy_kcal_per_mol": 0.00}
{"conformer": "2", "shape": "H20-N1-N2-C3 84°; N1-N2-C3-C4 -26°; C6-C7-C8-S9 -119°; C7-C8-S9-C10 56°; C8-S9-C10-C11 66°; C12 on C13 axial; C10 on C18 equatorial", "relative_energy_kcal_per_mol": 0.28}
{"conformer": "3", "shape": "H20-N1-N2-C3 -35°; N1-N2-C3-C4 159°; C6-C7-C8-S9 112°; C7-C8-S9-C10 173°; C8-S9-C10-C11 69°; C12 on C13 axial; C10 on C18 equatorial", "relative_energy_kcal_per_mol": 2.10}
{"conformer": "4", "shape": "H20-N1-N2-C3 -33°; N1-N2-C3-C4 -25°; C6-C7-C8-S9 -77°; C7-C8-S9-C10 180°; C8-S9-C10-C11 68°; C12 on C13 axial; C10 on C18 equatorial", "relative_energy_kcal_per_mol": 2.27}
{"conformer": "5", "shape": "H20-N1-N2-C3 83°; N1-N2-C3-C4 159°; C6-C7-C8-S9 -118°; C7-C8-S9-C10 57°; C8-S9-C10-C11 66°; C12 on C13 axial; C10 on C18 equatorial", "relative_energy_kcal_per_mol": 2.58}

### NNc1cccc(CS[C@H]2CC[C@@H]3SCNC[C@H]32)c1

{"conformer": "1", "shape": "H20-N1-N2-C3 -34°; N1-N2-C3-C4 -25°; C6-C7-C8-S9 -115°; C7-C8-S9-C10 58°; C8-S9-C10-C11 72°; C12 on C13 equatorial; C10 on C18 equatorial", "relative_energy_kcal_per_mol": 0.00}
{"conformer": "2", "shape": "H20-N1-N2-C3 147°; N1-N2-C3-C4 -24°; C6-C7-C8-S9 -107°; C7-C8-S9-C10 64°; C8-S9-C10-C11 132°; C12 on C13 equatorial; C10 on C18 equatorial", "relative_energy_kcal_per_mol": 1.47}
{"conformer": "3", "shape": "H20-N1-N2-C3 -34°; N1-N2-C3-C4 158°; C6-C7-C8-S9 -89°; C7-C8-S9-C10 178°; C8-S9-C10-C11 -57°; C12 on C13 equatorial; C10 on C18 equatorial", "relative_energy_kcal_per_mol": 2.53}
{"conformer": "4", "shape": "H20-N1-N2-C3 -85°; N1-N2-C3-C4 25°; C6-C7-C8-S9 -119°; C7-C8-S9-C10 57°; C8-S9-C10-C11 68°; C12 on C13 equatorial; C10 on C18 equatorial", "relative_energy_kcal_per_mol": 2.65}
{"conformer": "5", "shape": "H20-N1-N2-C3 -34°; N1-N2-C3-C4 -25°; C6-C7-C8-S9 -64°; C7-C8-S9-C10 -54°; C8-S9-C10-C11 160°; C12 on C13 equatorial; C10 on C18 equatorial", "relative_energy_kcal_per_mol": 3.12}

### OC[C@H](O)F

{"conformer": "1", "shape": "H6-O1-C2-C3 69°; O1-C2-C3-O4 52°; C2-C3-O4-H10 -37°; hydrogen bond O4-H···O1 2.21 Å", "relative_energy_kcal_per_mol": 0.00}
{"conformer": "2", "shape": "H6-O1-C2-C3 58°; O1-C2-C3-O4 -63°; C2-C3-O4-H10 167°", "relative_energy_kcal_per_mol": 1.51}
{"conformer": "3", "shape": "H6-O1-C2-C3 -60°; O1-C2-C3-O4 177°; C2-C3-O4-H10 172°", "relative_energy_kcal_per_mol": 1.58}
{"conformer": "4", "shape": "H6-O1-C2-C3 -175°; O1-C2-C3-O4 46°; C2-C3-O4-H10 -40°; hydrogen bond O4-H···O1 2.11 Å", "relative_energy_kcal_per_mol": 2.19}
{"conformer": "5", "shape": "H6-O1-C2-C3 173°; O1-C2-C3-O4 -51°; C2-C3-O4-H10 25°; hydrogen bond O4-H···O1 2.13 Å", "relative_energy_kcal_per_mol": 4.81}

### CO/C(CCF)=N/CO

{"conformer": "1", "shape": "C1-O2-C3-C4 177°; O2-C3-C4-C5 -74°; C3-C4-C5-F6 -64°; C3-N7-C8-O9 76°; N7-C8-O9-H19 57°", "relative_energy_kcal_per_mol": 0.00}
{"conformer": "2", "shape": "C1-O2-C3-C4 -177°; O2-C3-C4-C5 86°; C3-C4-C5-F6 66°; C3-N7-C8-O9 -141°; N7-C8-O9-H19 -43°", "relative_energy_kcal_per_mol": 0.28}
{"conformer": "3", "shape": "C1-O2-C3-C4 178°; O2-C3-C4-C5 -66°; C3-C4-C5-F6 -58°; C3-N7-C8-O9 -50°; N7-C8-O9-H19 -45°", "relative_energy_kcal_per_mol": 0.82}
{"conformer": "4", "shape": "C1-O2-C3-C4 -177°; O2-C3-C4-C5 93°; C3-C4-C5-F6 -63°; C3-N7-C8-O9 -76°; N7-C8-O9-H19 -54°", "relative_energy_kcal_per_mol": 1.75}
{"conformer": "5", "shape": "C1-O2-C3-C4 179°; O2-C3-C4-C5 -77°; C3-C4-C5-F6 177°; C3-N7-C8-O9 -63°; N7-C8-O9-H19 -162°", "relative_energy_kcal_per_mol": 1.87}

### O=C(F)CCO

{"conformer": "1", "shape": "O1-C2-C4-C5 -3°; C2-C4-C5-O6 63°; C4-C5-O6-H11 -70°; hydrogen bond O6-H···O1 2.28 Å", "relative_energy_kcal_per_mol": 0.00}
{"conformer": "2", "shape": "O1-C2-C4-C5 0°; C2-C4-C5-O6 180°; C4-C5-O6-H11 179°", "relative_energy_kcal_per_mol": 1.90}
{"conformer": "3", "shape": "O1-C2-C4-C5 17°; C2-C4-C5-O6 73°; C4-C5-O6-H11 -160°", "relative_energy_kcal_per_mol": 2.05}
{"conformer": "4", "shape": "O1-C2-C4-C5 137°; C2-C4-C5-O6 77°; C4-C5-O6-H11 -65°", "relative_energy_kcal_per_mol": 2.56}
{"conformer": "5", "shape": "O1-C2-C4-C5 1°; C2-C4-C5-O6 177°; C4-C5-O6-H11 75°", "relative_energy_kcal_per_mol": 2.64}